Computed bond dissociation enthalpies (gas phase, 298.15 K, some bonds left out, ±0.5 kcal/mol):

**[SiH3]c1cnco1**

| bond | radicals formed | bond dissociation enthalpy (kcal/mol) |
| --- | --- | --- |
| C-Si | [SiH3] + [c]1cnco1 | 109.1 |
| Si-H | [SiH2]c1cnco1 + hydrogen atom ([H]) | 90.8 |
| C-H | [SiH3]c1[c]nco1 + hydrogen atom ([H]) | 118.7 |
| C-H | [SiH3]c1cn[c]o1 + hydrogen atom ([H]) | 118.8 |

**COc1nc(NC(C)=O)c[nH]1**

| bond | radicals formed | bond dissociation enthalpy (kcal/mol) |
| --- | --- | --- |
| C-O | methyl radical ([CH3]) + CC(=O)Nc1c[nH]c([O])n1 | 51.2 |
| C-O | methoxy radical (C[O]) + CC(=O)Nc1c[nH][c]n1 | 110.2 |
| C-N | COc1n[c]c[nH]1 + CC([NH])=O | 118.2 |
| C-N | COc1nc([NH])c[nH]1 + acetyl radical (C[C]=O) | 79.5 |
| C-C | COc1nc(N[C]=O)c[nH]1 + methyl radical ([CH3]) | 89.1 |
| C-H | [CH2]Oc1nc(NC(C)=O)c[nH]1 + hydrogen atom ([H]) | 99.1 |
| N-H | COc1nc([N]C(C)=O)c[nH]1 + hydrogen atom ([H]) | 92.2 |
| C-H | [CH2]C(=O)Nc1c[nH]c(OC)n1 + hydrogen atom ([H]) | 97.5 |
| C-H | COc1nc(NC(C)=O)[c][nH]1 + hydrogen atom ([H]) | 115.9 |
| N-H | COC1=NC(NC(C)=O)=C[N]1 + hydrogen atom ([H]) | 81.9 |

**CC1CCCSC1CCl**

| bond | radicals formed | bond dissociation enthalpy (kcal/mol) |
| --- | --- | --- |
| C-C | methyl radical ([CH3]) + ClCC1[CH]CCCS1 | 87.8 |
| C-C | CC1[CH]SCCC1 + [CH2]Cl | 80.5 |
| C-Cl | [CH2]C1SCCCC1C + chlorine atom ([Cl]) | 83.1 |
| C-H | [CH2]C1CCCSC1CCl + hydrogen atom ([H]) | 101.5 |
| C-H | C[C]1CCCSC1CCl + hydrogen atom ([H]) | 95.3 |
| C-H | CC1[CH]CCSC1CCl + hydrogen atom ([H]) | 98.8 |
| C-H | CC1C[CH]CSC1CCl + hydrogen atom ([H]) | 98.1 |
| C-H | CC1CC[CH]SC1CCl + hydrogen atom ([H]) | 93.5 |
| C-H | CC1CCCS[C]1CCl + hydrogen atom ([H]) | 89.6 |
| C-H | CC1CCCSC1[CH]Cl + hydrogen atom ([H]) | 96.3 |

**CC(C)c1cccc(C(=O)CS)c1**

| bond | radicals formed | bond dissociation enthalpy (kcal/mol) |
| --- | --- | --- |
| C-C | methyl radical ([CH3]) + C[CH]c1cccc(C(=O)CS)c1 | 76.8 |
| C-C | isopropyl radical (C[CH]C) + O=C(CS)c1c[c]ccc1 | 101.2 |
| C-C | CC(C)c1c[c]ccc1 + O=[C]CS | 98.0 |
| C-C | CC(C)c1cccc([C]=O)c1 + [CH2]S | 76.8 |
| C-S | [CH2]C(=O)c1cccc(C(C)C)c1 + sulfanyl radical ([SH]) | 68.1 |
| C-H | [CH2]C(C)c1cccc(C(=O)CS)c1 + hydrogen atom ([H]) | 101.5 |
| C-H | C[C](C)c1cccc(C(=O)CS)c1 + hydrogen atom ([H]) | 86.8 |
| C-H | CC(C)c1[c]ccc(C(=O)CS)c1 + hydrogen atom ([H]) | 112.6 |
| C-H | CC(C)c1c[c]cc(C(=O)CS)c1 + hydrogen atom ([H]) | 112.6 |
| C-H | CC(C)c1cc[c]c(C(=O)CS)c1 + hydrogen atom ([H]) | 111.8 |
| C-H | CC(C)c1cccc(C(=O)[CH]S)c1 + hydrogen atom ([H]) | 81.0 |
| S-H | CC(C)c1cccc(C(=O)C[S])c1 + hydrogen atom ([H]) | 87.5 |
| C-H | CC(C)c1[c]c(C(=O)CS)ccc1 + hydrogen atom ([H]) | 110.6 |

**C=C(C)OC(F)(F)F**

| bond | radicals formed | bond dissociation enthalpy (kcal/mol) |
| --- | --- | --- |
| C-C | C=[C]OC(F)(F)F + methyl radical ([CH3]) | 104.6 |
| C-O | C=[C]C + [O]C(F)(F)F | 108.6 |
| C-F | C=C(C)O[C](F)F + fluorine atom ([F]) | 127.0 |
| C-H | [CH]=C(C)OC(F)(F)F + hydrogen atom ([H]) | 114.2 |
| C-H | [CH2]C(=C)OC(F)(F)F + hydrogen atom ([H]) | 90.5 |

**COC(=O)CNC(=O)c1cccc(C)c1**

| bond | radicals formed | bond dissociation enthalpy (kcal/mol) |
| --- | --- | --- |
| C-O | methyl radical ([CH3]) + Cc1cccc(C(=O)NCC([O])=O)c1 | 89.9 |
| C-O | methoxy radical (C[O]) + Cc1cccc(C(=O)NC[C]=O)c1 | 101.8 |
| C-C | CO[C]=O + [CH2]NC(=O)c1cccc(C)c1 | 87.2 |
| C-N | [CH2]C(=O)OC + Cc1cccc(C([NH])=O)c1 | 91.1 |
| C-N | COC(=O)C[NH] + Cc1cccc([C]=O)c1 | 96.7 |
| C-C | COC(=O)CN[C]=O + Cc1c[c]ccc1 | 102.1 |
| C-C | COC(=O)CNC(=O)c1c[c]ccc1 + methyl radical ([CH3]) | 103.5 |
| C-H | [CH2]OC(=O)CNC(=O)c1cccc(C)c1 + hydrogen atom ([H]) | 99.9 |
| C-H | COC(=O)[CH]NC(=O)c1cccc(C)c1 + hydrogen atom ([H]) | 83.7 |
| N-H | COC(=O)C[N]C(=O)c1cccc(C)c1 + hydrogen atom ([H]) | 108.8 |
| C-H | COC(=O)CNC(=O)c1[c]ccc(C)c1 + hydrogen atom ([H]) | 111.5 |
| C-H | COC(=O)CNC(=O)c1c[c]cc(C)c1 + hydrogen atom ([H]) | 112.7 |
| C-H | COC(=O)CNC(=O)c1cc[c]c(C)c1 + hydrogen atom ([H]) | 112.7 |
| C-H | [CH2]c1cccc(C(=O)NCC(=O)OC)c1 + hydrogen atom ([H]) | 89.9 |
| C-H | COC(=O)CNC(=O)c1[c]c(C)ccc1 + hydrogen atom ([H]) | 111.0 |